**Isomers, calculated (isolated molecules, 298.15 K, from a machine-learned potential, ±0.2 kcal/mol)**

**C5H6ClF3O2**

isomer: enthalpy above the lowest of these (kcal/mol)
FC(F)(F)O/C=C/OCCCl: 0.0
FC(F)(F)O/C=C\OCCCl: 0.0

**C7H13NO**

C1C[C@@H]2CNC[C@H]2CO1: 1.7
C1C[C@@H]2CNC[C@@H]2CO1: 0.0

**C11H19N5O6S**

CC(C)[C@@H](c1ncoc1O/C(CCN)=N\O/C=N/O)S(N)(=O)=O: 6.1
CC(C)[C@@H](c1ncoc1O/C(CCN)=N/O/C=N/O)S(N)(=O)=O: 3.6
CC(C)[C@@H](c1ncoc1O/C(CCN)=N\O/C=N\O)S(N)(=O)=O: 1.0
CC(C)[C@@H](c1ncoc1O/C(CCN)=N/O/C=N\O)S(N)(=O)=O: 0.0

**C13H16O3**

COC(=O)[C@@H]1CC[C@H]1c1ccc(OC)cc1: 0.1
COC(=O)[C@@H]1CC[C@@H]1c1ccc(OC)cc1: 0.0